**Computed reaction energies (gas phase, 298.15 K, machine-learned potential, ±0.6 kcal/mol)**

| reaction | ΔH (kcal/mol) | ΔG (kcal/mol) |
| --- | --- | --- |
| CSC1C=C1Br + ClCl ⇌ CSC1(Cl)C=C1Br + Cl | -31.7 | -30.9 |
| CSC1C=C1Br + Cl ⇌ CSC1C=C1Cl + Br | 1.9 | 1.9 |
| CSC1C=C1Br + Br ⇌ CSC1C(Br)C1Br | -38.0 | -26.5 |
| CSC1C=C1Br + Cl ⇌ CSC1C(Cl)C1Br | -36.2 | -24.7 |
| FC(F)C=CC1CCC1 + [H][H] ⇌ CCCCC=CC(F)F | -32.9 | -25.7 |
| FC(F)C=CC1CCC1 + C ⇌ CC=CC1CCC1 + FCF | 7.4 | 5.6 |
| FC(F)C=CC1CCC1 + [H][H] ⇌ CCC(C)C=CC(F)F | -35.4 | -28.1 |
| FC(F)C=CC1CCC1 + C ⇌ C=CC1CCC1 + CC(F)F | 2.3 | 0.5 |
| NCc1cocc1CN + C ⇌ CN + Cc1cocc1CN | 5.4 | 2.7 |
| NCc1cocc1CN + ClCl ⇌ NCc1cocc1C(N)Cl + Cl | -35.9 | -34.9 |
| NCc1cocc1CN + ClCl ⇌ NCc1coc(Cl)c1CN + Cl | -27.6 | -27.2 |
| NCc1cocc1CN + O[N+](=O)[O-] ⇌ NCc1coc([N+](=O)[O-])c1CN + O | -26.5 | -25.4 |
| CSCNCC(C)(C)C + C ⇌ CC(C)(C)C + CNCSC | 4.0 | 3.0 |
| CSCNCC(C)(C)C + C ⇌ CC(C)C + CCNCSC | 5.0 | 2.7 |
| CSCNCC(C)(C)C + OO ⇌ CS(=O)CNCC(C)(C)C + O | -52.7 | -51.2 |
| CSCNCC(C)(C)C + ClCl ⇌ CSCNC(Cl)C(C)(C)C + Cl | -35.6 | -34.8 |
| CC(=O)c1ccn[nH]1 + CN ⇌ CN=C(C)c1ccn[nH]1 + O | -1.5 | -0.5 |
| CC(=O)c1ccn[nH]1 + O[N+](=O)[O-] ⇌ CC(=O)c1cc([N+](=O)[O-])n[nH]1 + O | -25.3 | -24.0 |
| CC(=O)c1ccn[nH]1 + O ⇌ CC(O)(O)c1ccn[nH]1 | -1.7 | 10.2 |
| CC(=O)c1ccn[nH]1 + ClCl ⇌ O=C(CCl)c1ccn[nH]1 + Cl | -23.4 | -22.8 |
| CSc1coc(C)n1 + ClCl ⇌ CSc1nc(C)oc1Cl + Cl | -25.0 | -24.4 |
| CSc1coc(C)n1 + ClCl ⇌ CSc1coc(CCl)n1 + Cl | -23.8 | -23.1 |
| CSc1coc(C)n1 + ClCl ⇌ Cc1nc(SCCl)co1 + Cl | -27.3 | -26.4 |
| CSc1coc(C)n1 + OO ⇌ Cc1nc(S(C)=O)co1 + O | -49.4 | -47.7 |
| N#CCC1C=C1CCO + Cl ⇌ N#CCC1CC1(Cl)CCO | -35.7 | -24.1 |
| N#CCC1C=C1CCO + O ⇌ N#CCC1CC1(O)CCO | -35.1 | -22.1 |
| N#CCC1C=C1CCO + Cl ⇌ N#CCC1C(Cl)C1CCO | -33.5 | -22.3 |
| N#CCC1C=C1CCO + [H][H] ⇌ N#CCC1CC1CCO | -49.9 | -40.6 |
| CC#CC(C)O[N+](=O)[O-] + C ⇌ C#CC(C)O[N+](=O)[O-] + CC | 7.9 | 8.2 |
| CC#CC(C)O[N+](=O)[O-] + ClCl ⇌ CC(C#CCCl)O[N+](=O)[O-] + Cl | -23.4 | -22.4 |
| CC#CC(C)O[N+](=O)[O-] + ClCl ⇌ CC#CC(CCl)O[N+](=O)[O-] + Cl | -25.5 | -25.1 |
| CC#CC(C)O[N+](=O)[O-] + O ⇌ CC#CC(C)O + O[N+](=O)[O-] | 4.8 | 3.3 |